# Conformers of C=C/C=C/c1ccc(F)cc1, calculated (gas phase, atoms numbered as in the SMILES, hydrogens last, ±0.1 kcal/mol)

conformer: shape | energy above the lowest (kcal/mol)
1: C1-C2-C3-C4 180°; C3-C4-C5-C6 -179° | 0.00
2: C1-C2-C3-C4 -31°; C3-C4-C5-C6 166° | 3.14